Computed reaction enthalpies from bond strengths (gas phase, 298.15 K, bond dissociation enthalpies in kJ/mol, from a machine-learned potential, ±2 kJ/mol)

CC(C)c1cc(Br)[nH]n1 + Cl -> Clc1cc(Br)[nH]n1 + CCC
Broken: C-C in CC(C)c1cc(Br)[nH]n1 448.9, Cl-H in Cl 431.1
Formed: C-Cl in Clc1cc(Br)[nH]n1 415.2, C-H in CCC 411.8
ΔH = 880.0 - 827.0 = 53.0 kJ/mol

C=CC(C=O)c1ccc(C)cc1 + OO -> Cc1ccc(C(C=O)C=CO)cc1 + O
Broken: C-H in C=CC(C=O)c1ccc(C)cc1 464.9, O-O in OO 209.5
Formed: C-O in Cc1ccc(C(C=O)C=CO)cc1 470.7, H-O in O 496.4
ΔH = 674.4 - 967.1 = -292.7 kJ/mol

CC(=O)Nc1cc2cccc(C(N)=O)c2[nH]1 + F -> CC(=O)Nc1cc2cccc(F)c2[nH]1 + NC=O
Broken: C-C in CC(=O)Nc1cc2cccc(C(N)=O)c2[nH]1 438.6, F-H in F 570.3
Formed: C-F in CC(=O)Nc1cc2cccc(F)c2[nH]1 526.9, C-H in NC=O 392.6
ΔH = 1008.9 - 919.5 = 89.4 kJ/mol

C=Cc1cc(C(F)(F)F)no1 + OO -> Oc1cc(C(F)(F)F)no1 + C=CO
Broken: C-C in C=Cc1cc(C(F)(F)F)no1 526.5, O-O in OO 209.5
Formed: C-O in Oc1cc(C(F)(F)F)no1 501.1, C-O in C=CO 458.8
ΔH = 736.0 - 959.9 = -223.9 kJ/mol